Calculated heats of reaction (gas phase, 298.15 K, ±0.03 eV):

| reaction | reaction enthalpy (eV) |
| --- | --- |
| O=[N+]([O-])N1CCC(F)CC1 + ClCl (chlorine) ⇌ O=[N+]([O-])N1CCC(F)(Cl)CC1 + Cl (hydrogen chloride) | -1.387 |
| O=[N+]([O-])N1CCC(F)CC1 + ClCl (chlorine) ⇌ O=[N+]([O-])N1CCC(F)CC1Cl + Cl (hydrogen chloride) | -1.218 |
| CC(C)(C)c1cccc(NCO)c1 + ClCl (chlorine) ⇌ CC(C)(C)c1cccc(NCO)c1Cl + Cl (hydrogen chloride) | -1.147 |
| CC(C)(C)c1cccc(NCO)c1 + ClCl (chlorine) ⇌ CC(C)(C)c1cc(Cl)cc(NCO)c1 + Cl (hydrogen chloride) | -1.295 |
| CC(C)(C)c1cccc(NCO)c1 + O[N+](=O)[O-] (nitric acid) ⇌ CC(C)(C)c1cccc(NCO)c1[N+](=O)[O-] + O (water) | -1.037 |
| CC(C)(C)c1cccc(NCO)c1 ⇌ CC(C)(C)c1cccc(NC=O)c1 + [H][H] (hydrogen) | 0.167 |
| CC(C)(C)c1cccc(NCO)c1 + C (methane) ⇌ CC(C)C (isobutane) + Cc1cccc(NCO)c1 | 0.132 |
| CC(C)(C)c1cccc(NCO)c1 + ClCl (chlorine) ⇌ CC(C)(CCl)c1cccc(NCO)c1 + Cl (hydrogen chloride) | -1.240 |
| CC(C)(C)c1cccc(NCO)c1 + O[N+](=O)[O-] (nitric acid) ⇌ CC(C)(C)c1cc(NCO)cc([N+](=O)[O-])c1 + O (water) | -1.381 |
| CC(C)(C)c1cccc(NCO)c1 + C (methane) ⇌ CC (ethane) + CC(C)c1cccc(NCO)c1 | 0.159 |
| CN(CS(C)=O)[N+](=O)[O-] + ClCl (chlorine) ⇌ CN(CS(=O)CCl)[N+](=O)[O-] + Cl (hydrogen chloride) | -1.007 |
| CN(CS(C)=O)[N+](=O)[O-] + ClCl (chlorine) ⇌ CN(C(Cl)S(C)=O)[N+](=O)[O-] + Cl (hydrogen chloride) | -1.122 |
| CCc1cc(C)c(S(=O)(=O)c2cccnc2)cc1P(C)C + ClCl (chlorine) ⇌ CCc1cc(CCl)c(S(=O)(=O)c2cccnc2)cc1P(C)C + Cl (hydrogen chloride) | -1.145 |
| CCc1cc(C)c(S(=O)(=O)c2cccnc2)cc1P(C)C + O[N+](=O)[O-] (nitric acid) ⇌ CCc1cc(C)c(S(=O)(=O)c2cnccc2[N+](=O)[O-])cc1P(C)C + O (water) | -0.925 |
| CCc1cc(C)c(S(=O)(=O)c2cccnc2)cc1P(C)C + C (methane) ⇌ CC (ethane) + Cc1cc(C)c(S(=O)(=O)c2cccnc2)cc1P(C)C | 0.110 |
| CCc1cc(C)c(S(=O)(=O)c2cccnc2)cc1P(C)C + ClCl (chlorine) ⇌ CCc1cc(C)c(S(=O)(=O)c2cccnc2Cl)cc1P(C)C + Cl (hydrogen chloride) | -1.233 |
| CCc1cc(C)c(S(=O)(=O)c2cccnc2)cc1P(C)C + ClCl (chlorine) ⇌ CCc1cc(C)c(S(=O)(=O)c2cncc(Cl)c2)cc1P(C)C + Cl (hydrogen chloride) | -1.202 |
| CCc1cc(C)c(S(=O)(=O)c2cccnc2)cc1P(C)C + ClCl (chlorine) ⇌ Cc1cc(CCCl)c(P(C)C)cc1S(=O)(=O)c1cccnc1 + Cl (hydrogen chloride) | -1.246 |
| CCc1cc(C)c(S(=O)(=O)c2cccnc2)cc1P(C)C + O[N+](=O)[O-] (nitric acid) ⇌ CCc1cc(C)c(S(=O)(=O)c2cccnc2[N+](=O)[O-])cc1P(C)C + O (water) | -1.022 |